Conformers (calculated, gas phase, atoms numbered as in the SMILES, hydrogens last, ±0.4 kJ/mol):

CC(=O)NCC(=O)/C=C(\O)[SiH3]

| conformer | shape | energy above the lowest (kJ/mol) |
| --- | --- | --- |
| 1 | C1-C2-N4-C5 180°; C2-N4-C5-C6 178°; N4-C5-C6-O7 0°; C5-C6-C8-C9 180°; C8-C9-O10-H19 0°; hydrogen bond O10-H···O7 1.71 Å | 0.0 |
| 2 | C1-C2-N4-C5 -179°; C2-N4-C5-C6 -96°; N4-C5-C6-O7 -124°; C5-C6-C8-C9 -179°; C8-C9-O10-H19 -1°; hydrogen bond O10-H···O7 1.70 Å | 8.1 |
| 3 | C1-C2-N4-C5 0°; C2-N4-C5-C6 -179°; N4-C5-C6-O7 -1°; C5-C6-C8-C9 -180°; C8-C9-O10-H19 0°; hydrogen bond O10-H···O7 1.72 Å | 17.2 |
| 4 | C1-C2-N4-C5 9°; C2-N4-C5-C6 77°; N4-C5-C6-O7 -174°; C5-C6-C8-C9 -179°; C8-C9-O10-H19 0°; hydrogen bond O10-H···O7 1.67 Å | 19.2 |
| 5 | C1-C2-N4-C5 10°; C2-N4-C5-C6 75°; N4-C5-C6-O7 -172°; C5-C6-C8-C9 -179°; C8-C9-O10-H19 0°; hydrogen bond O10-H···O7 1.67 Å | 19.3 |

O=COCn1nnc(Cl)n1

| conformer | shape | energy above the lowest (kJ/mol) |
| --- | --- | --- |
| 1 | O1-C2-O3-C4 -3°; C2-O3-C4-N5 -106°; O3-C4-N5-N6 -100° | 0.0 |
| 2 | O1-C2-O3-C4 0°; C2-O3-C4-N5 -179°; O3-C4-N5-N6 -93° | 0.1 |
| 3 | O1-C2-O3-C4 -2°; C2-O3-C4-N5 -94°; O3-C4-N5-N6 104° | 1.3 |
| 4 | O1-C2-O3-C4 177°; C2-O3-C4-N5 -89°; O3-C4-N5-N6 -102° | 15.5 |
| 5 | O1-C2-O3-C4 -178°; C2-O3-C4-N5 86°; O3-C4-N5-N6 -89° | 16.9 |